## Electron affinities of radicals, calculated (isolated molecules, 298.15 K, ±0.018 eV)

radical	anion	electron affinity (eV)
COC(=O)[CH]OC(C)=O	COC(=O)[CH-]OC(C)=O	1.741
[CH2]C(=O)OC[SiH3]	[CH2-]C(=O)OC[SiH3]	1.861
[CH2]C(=O)OCC(=O)OC	[CH2-]C(=O)OCC(=O)OC	1.984
[CH2]C(=O)OCS	[CH2-]C(=O)OCS	2.062
CC(=O)OC[S]	CC(=O)OC[S-]	2.448